**Reaction thermochemistry (computed, gas phase, 298.15 K, ±3 kJ/mol)**

| reaction | heat of reaction (kJ/mol) | ΔG (kJ/mol) | log10 K |
| --- | --- | --- | --- |
| BrC1CCC(c2ccccc2)C1 + chlorine, ClCl = Clc1cccc(C2CCC(Br)C2)c1 + hydrogen chloride, Cl | -124.4 | -121.2 | 21.2 |
| BrC1CCC(c2ccccc2)C1 + chlorine, ClCl = ClC1C(Br)CCC1c1ccccc1 + hydrogen chloride, Cl | -126.1 | -123.5 | 21.6 |
| C#CC1CCC(C(=O)OC)C1 + chlorine, ClCl = C#CC1CC(C(=O)OC)CC1Cl + hydrogen chloride, Cl | -128.2 | -124.9 | 21.9 |
| C#CC1CCC(C(=O)OC)C1 + water, O = C#CC1CCC(C(=O)O)C1 + methanol, CO | 20.6 | 14.6 | -2.5 |
| C#CC1CCC(C(C)(C)C)C1 + chlorine, ClCl = C#CC1CC(Cl)C(C(C)(C)C)C1 + hydrogen chloride, Cl | -132.4 | -129.5 | 22.7 |
| C#CC1CCC(C(C)(C)C)C1 + hydrogen, [H][H] = C=CC1CCC(C(C)(C)C)C1 | -168.2 | -130.5 | 22.9 |